Computed conformers (gas phase, atoms numbered as in the SMILES, hydrogens last, ±0.1 kcal/mol):

**CCc1nc2cc(OC(F)(F)F)c(C#N)cc2[nH]1**

conformer: shape | relative energy (kcal/mol)
1: C1-C2-C3-N4 4°; C6-C7-O8-C9 82°; C7-O8-C9-F10 175° | 0.00
2: C1-C2-C3-N4 101°; C6-C7-O8-C9 82°; C7-O8-C9-F10 174° | 0.23
3: C1-C2-C3-N4 85°; C6-C7-O8-C9 80°; C7-O8-C9-F10 174° | 0.26
4: C1-C2-C3-N4 118°; C6-C7-O8-C9 82°; C7-O8-C9-F10 55° | 0.27
5: C1-C2-C3-N4 63°; C6-C7-O8-C9 -1°; C7-O8-C9-F10 -180° | 0.98

**CCc1nc2ccc(C(N)=O)c(NN)c2s1**

1: C1-C2-C3-N4 59°; C7-C8-C9-N10 18°; C8-C9-N10-H24 23°; C8-C12-N13-N14 -162°; C12-N13-N14-H27 100°; hydrogen bond N13-H···O11 1.84 Å | 0.00
2: C1-C2-C3-N4 24°; C7-C8-C9-N10 13°; C8-C9-N10-H24 171°; C8-C12-N13-N14 157°; C12-N13-N14-H27 141°; hydrogen bond N13-H···O11 1.81 Å | 0.29
3: C1-C2-C3-N4 -90°; C7-C8-C9-N10 -20°; C8-C9-N10-H24 -172°; C8-C12-N13-N14 157°; C12-N13-N14-H27 -38°; hydrogen bond N13-H···O11 1.86 Å | 2.29
4: C1-C2-C3-N4 -90°; C7-C8-C9-N10 160°; C8-C9-N10-H24 -9°; C8-C12-N13-N14 -71°; C12-N13-N14-H27 84° | 4.14
5: C1-C2-C3-N4 20°; C7-C8-C9-N10 160°; C8-C9-N10-H24 -168°; C8-C12-N13-N14 -70°; C12-N13-N14-H27 84° | 4.23

**CCc1nc[nH]c1[C@@H](CO)O[C@@H](C)Cc1ccccc1**

1: C1-C2-C3-N4 65°; N6-C7-C8-C9 -44°; C7-C8-C9-O10 66°; C8-C9-O10-H31 52°; C7-C8-O11-C12 57°; hydrogen bond N6-H···O10 2.21 Å | 0.00
2: C1-C2-C3-N4 -57°; N6-C7-C8-C9 -44°; C7-C8-C9-O10 66°; C8-C9-O10-H31 56°; C7-C8-O11-C12 51°; hydrogen bond N6-H···O10 2.18 Å | 2.01
3: C1-C2-C3-N4 62°; N6-C7-C8-C9 -41°; C7-C8-C9-O10 66°; C8-C9-O10-H31 56°; C7-C8-O11-C12 64°; hydrogen bond N6-H···O10 2.18 Å | 2.50
4: C1-C2-C3-N4 51°; N6-C7-C8-C9 117°; C7-C8-C9-O10 -178°; C8-C9-O10-H31 -50°; C7-C8-O11-C12 60° | 5.48
5: C1-C2-C3-N4 62°; N6-C7-C8-C9 106°; C7-C8-C9-O10 -178°; C8-C9-O10-H31 -50°; C7-C8-O11-C12 66° | 5.90

**CCc1nc[nH]c1[C@@H](CO)O[C@H](C)Cc1ccccc1**

1: C1-C2-C3-N4 63°; N6-C7-C8-C9 -44°; C7-C8-C9-O10 67°; C8-C9-O10-H31 56°; C7-C8-O11-C12 64°; hydrogen bond N6-H···O10 2.19 Å | 0.00
2: C1-C2-C3-N4 -58°; N6-C7-C8-C9 -70°; C7-C8-C9-O10 -180°; C8-C9-O10-H31 -50°; C7-C8-O11-C12 72° | 2.78
3: C1-C2-C3-N4 -63°; N6-C7-C8-C9 -54°; C7-C8-C9-O10 57°; C8-C9-O10-H31 164°; C7-C8-O11-C12 64°; hydrogen bond N6-H···O10 2.17 Å | 2.86
4: C1-C2-C3-N4 -62°; N6-C7-C8-C9 -77°; C7-C8-C9-O10 -60°; C8-C9-O10-H31 56°; C7-C8-O11-C12 71° | 3.95
5: C1-C2-C3-N4 65°; N6-C7-C8-C9 -29°; C7-C8-C9-O10 66°; C8-C9-O10-H31 44°; C7-C8-O11-C12 167°; hydrogen bond N6-H···O10 2.18 Å; hydrogen bond O10-H···O11 2.25 Å | 5.02

**CCc1nc[nH]c1/C(F)=C/S(N)(=O)=O**

1: C1-C2-C3-N4 88°; N6-C7-C8-F9 16°; C8-C10-S11-N12 55°; C10-S11-N12-H23 -69° | 0.00
2: C1-C2-C3-N4 90°; N6-C7-C8-F9 14°; C8-C10-S11-N12 57°; C10-S11-N12-H23 112° | 0.19
3: C1-C2-C3-N4 0°; N6-C7-C8-F9 -1°; C8-C10-S11-N12 -60°; C10-S11-N12-H23 118° | 0.59
4: C1-C2-C3-N4 -11°; N6-C7-C8-F9 10°; C8-C10-S11-N12 59°; C10-S11-N12-H23 112° | 0.61
5: C1-C2-C3-N4 -81°; N6-C7-C8-F9 163°; C8-C10-S11-N12 56°; C10-S11-N12-H23 -67° | 1.22

**CCc1nc[nH]c1/C(F)=C\S(N)(=O)=O**

1: C1-C2-C3-N4 80°; N6-C7-C8-F9 -156°; C8-C10-S11-N12 58°; C10-S11-N12-H23 65°; hydrogen bond N6-H···O14 1.89 Å | 0.00
2: C1-C2-C3-N4 -101°; N6-C7-C8-F9 -161°; C8-C10-S11-N12 61°; C10-S11-N12-H23 65°; hydrogen bond N6-H···O14 1.87 Å | 0.33
3: C1-C2-C3-N4 93°; N6-C7-C8-F9 -175°; C8-C10-S11-N12 130°; C10-S11-N12-H23 134°; hydrogen bond N6-H···O14 1.81 Å | 0.63
4: C1-C2-C3-N4 95°; N6-C7-C8-F9 -178°; C8-C10-S11-N12 -136°; C10-S11-N12-H23 -133°; hydrogen bond N6-H···O13 1.80 Å | 0.68